Electron affinities of radicals, calculated (gas phase, 298.15 K, from a machine-learned potential, ±2 kJ/mol)

radical,anion,electron affinity (kJ/mol)
C[Si](C)(C)c1nccc(C([NH])=O)n1,C[Si](C)(C)c1nccc(C([NH-])=O)n1,314.0
Cc1ccc(-c2nccc(C([O])=O)n2)cc1,Cc1ccc(-c2nccc(C(=O)[O-])n2)cc1,376.7
Cc1ccc(-c2nccc([S])n2)cc1,Cc1ccc(-c2nccc([S-])n2)cc1,304.1